Conformers, calculated (isolated molecules, atoms numbered as in the SMILES, hydrogens last, ±0.004 eV)

CP(C)C(=O)CCC(=O)c1cccs1:

conformer: shape | ΔE (eV)
- 1: C1-P2-C4-O5 127°; P2-C4-C6-C7 157°; C4-C6-C7-C8 -66°; C6-C7-C8-O9 0°; C7-C8-C10-C11 0° | 0.000
- 2: C1-P2-C4-O5 128°; P2-C4-C6-C7 158°; C4-C6-C7-C8 -66°; C6-C7-C8-O9 -3°; C7-C8-C10-C11 178° | 0.032
- 3: C1-P2-C4-O5 19°; P2-C4-C6-C7 131°; C4-C6-C7-C8 -73°; C6-C7-C8-O9 -76°; C7-C8-C10-C11 -2° | 0.040
- 4: C1-P2-C4-O5 -28°; P2-C4-C6-C7 163°; C4-C6-C7-C8 -69°; C6-C7-C8-O9 -10°; C7-C8-C10-C11 -2° | 0.059
- 5: C1-P2-C4-O5 -32°; P2-C4-C6-C7 165°; C4-C6-C7-C8 175°; C6-C7-C8-O9 0°; C7-C8-C10-C11 1° | 0.063

OB(O)O/N=C/[C@@H](Oc1cnccc1Cl)c1nnsn1:

- 1: H21-O1-B2-O3 0°; O1-B2-O3-H22 -180°; O1-B2-O4-N5 180°; B2-O4-N5-C6 178°; N5-C6-C7-O8 126°; hydrogen bond O3-H···N5 2.18 Å | 0.000
- 2: H21-O1-B2-O3 180°; O1-B2-O3-H22 0°; O1-B2-O4-N5 1°; B2-O4-N5-C6 180°; N5-C6-C7-O8 127° | 0.008
- 3: H21-O1-B2-O3 -180°; O1-B2-O3-H22 0°; O1-B2-O4-N5 0°; B2-O4-N5-C6 -180°; N5-C6-C7-O8 126° | 0.009
- 4: H21-O1-B2-O3 -180°; O1-B2-O3-H22 180°; O1-B2-O4-N5 -180°; B2-O4-N5-C6 -180°; N5-C6-C7-O8 128°; hydrogen bond O3-H···N5 2.19 Å | 0.021
- 5: H21-O1-B2-O3 -180°; O1-B2-O3-H22 -180°; O1-B2-O4-N5 1°; B2-O4-N5-C6 179°; N5-C6-C7-O8 127° | 0.039